Tautomeric equilibria (calculated, isolated molecules, 298.15 K, ±1.7 kJ/mol)

tautomer A: tautomer B, ΔH (A to B) (kJ/mol), ΔG (A to B) (kJ/mol)
- C#Cc1cc(CN)n[nH]1: C#Cc1cc(CN)[nH]n1, -2.4, -0.9
- C#Cc1cc(CO)[nH]n1: C#Cc1cc(CO)n[nH]1, -3.7, -4.2
- C#Cc1cc(N(C)C)[nH]n1: C#Cc1cc(N(C)C)n[nH]1, -12.5, -12.7